Computed heats of reaction (gas phase, 298.15 K, ±0.04 eV)

reaction: reaction enthalpy (eV) | ΔG (eV) | log10 K
COC1CCCC(NS(=O)(=O)c2nnno2)C1 + chlorine, ClCl = COC1CCCC(Cl)(NS(=O)(=O)c2nnno2)C1 + hydrogen chloride, Cl: -1.095 | -1.053 | 17.8
COC1CCCC(NS(=O)(=O)c2nnno2)C1 + chlorine, ClCl = COC1CC(NS(=O)(=O)c2nnno2)CCC1Cl + hydrogen chloride, Cl: -1.322 | -1.298 | 21.9